Calculated conformers (isolated molecules, atoms numbered as in the SMILES, hydrogens last, machine-learned potential, ±0.1 kcal/mol)

CC(=O)Oc1cccc(NC(=O)CCO)c1:

conformer: shape | relative energy (kcal/mol)
- 1: C1-C2-O4-C5 178°; C2-O4-C5-C6 -132°; C8-C9-N10-C11 -7°; C9-N10-C11-O12 2°; N10-C11-C13-C14 -171°; hydrogen bond O15-H···O12 2.09 Å | 0.00
- 2: C1-C2-O4-C5 180°; C2-O4-C5-C6 -69°; C8-C9-N10-C11 -180°; C9-N10-C11-O12 -1°; N10-C11-C13-C14 163°; hydrogen bond O15-H···O12 2.06 Å | 0.02
- 3: C1-C2-O4-C5 179°; C2-O4-C5-C6 96°; C8-C9-N10-C11 173°; C9-N10-C11-O12 2°; N10-C11-C13-C14 -172°; hydrogen bond O15-H···O12 2.10 Å | 0.08
- 4: C1-C2-O4-C5 -179°; C2-O4-C5-C6 128°; C8-C9-N10-C11 3°; C9-N10-C11-O12 1°; N10-C11-C13-C14 46°; hydrogen bond N10-H···O15 1.97 Å | 0.58
- 5: C1-C2-O4-C5 178°; C2-O4-C5-C6 58°; C8-C9-N10-C11 179°; C9-N10-C11-O12 0°; N10-C11-C13-C14 -44°; hydrogen bond N10-H···O15 1.98 Å | 0.63

C=CCC(=O)/C=C\[C@@H](O)CCO:

- 1: C1-C2-C3-C4 -12°; C2-C3-C4-O5 108°; C3-C4-C6-C7 161°; C6-C7-C8-O9 71°; C7-C8-O9-H21 -69°; hydrogen bond O9-H···O5 1.92 Å; hydrogen bond O12-H···O9 1.98 Å | 0.00
- 2: C1-C2-C3-C4 116°; C2-C3-C4-O5 113°; C3-C4-C6-C7 162°; C6-C7-C8-O9 68°; C7-C8-O9-H21 -68°; hydrogen bond O9-H···O5 1.90 Å; hydrogen bond O12-H···O9 1.96 Å | 0.07
- 3: C1-C2-C3-C4 127°; C2-C3-C4-O5 4°; C3-C4-C6-C7 -169°; C6-C7-C8-O9 158°; C7-C8-O9-H21 169°; hydrogen bond O9-H···O12 1.98 Å | 0.27
- 4: C1-C2-C3-C4 -13°; C2-C3-C4-O5 106°; C3-C4-C6-C7 -169°; C6-C7-C8-O9 158°; C7-C8-O9-H21 169°; hydrogen bond O9-H···O12 1.98 Å | 1.03
- 5: C1-C2-C3-C4 117°; C2-C3-C4-O5 108°; C3-C4-C6-C7 -173°; C6-C7-C8-O9 -48°; C7-C8-O9-H21 60°; hydrogen bond O9-H···O5 1.79 Å | 1.25